**Enthalpies of homolysis (calculated, isolated molecules, 298.15 K, from a machine-learned potential, ±0.03 eV)**

**COCC1COC(=O)C1c1ccc(C)cc1**

| bond | radicals formed | enthalpy of homolysis (eV) |
| --- | --- | --- |
| C-H | COCC1COC(=O)[C]1c1ccc(C)cc1 + [H] (hydrogen atom) | 3.565 |
| C-O | [CH3] (methyl radical) + Cc1ccc(C2C(=O)OCC2C[O])cc1 | 3.667 |
| C-O | C[O] (methoxy radical) + [CH2]C1COC(=O)C1c1ccc(C)cc1 | 3.757 |
| C-C | [CH2]OC + Cc1ccc(C2[CH]COC2=O)cc1 | 3.791 |
| C-H | [CH2]c1ccc(C2C(=O)OCC2COC)cc1 + [H] (hydrogen atom) | 3.879 |
| C-H | CO[CH]C1COC(=O)C1c1ccc(C)cc1 + [H] (hydrogen atom) | 4.108 |
| C-H | [CH2]OCC1COC(=O)C1c1ccc(C)cc1 + [H] (hydrogen atom) | 4.194 |
| C-H | COCC1[CH]OC(=O)C1c1ccc(C)cc1 + [H] (hydrogen atom) | 4.261 |
| C-C | COCC1[CH]C(=O)OC1 + Cc1cc[c]cc1 | 4.295 |
| C-H | COC[C]1COC(=O)C1c1ccc(C)cc1 + [H] (hydrogen atom) | 4.301 |
| C-C | COCC1COC(=O)C1c1cc[c]cc1 + [CH3] (methyl radical) | 4.488 |
| C-H | COCC1COC(=O)C1c1c[c]c(C)cc1 + [H] (hydrogen atom) | 4.883 |
| C-H | COCC1COC(=O)C1c1[c]cc(C)cc1 + [H] (hydrogen atom) | 4.889 |

**COc1ccc(C2CCOC2=O)cc1**

| bond | radicals formed | enthalpy of homolysis (eV) |
| --- | --- | --- |
| C-O | [CH3] (methyl radical) + [O]c1ccc(C2CCOC2=O)cc1 | 2.811 |
| C-H | COc1ccc([C]2CCOC2=O)cc1 + [H] (hydrogen atom) | 3.492 |
| C-H | COc1ccc(C2C[CH]OC2=O)cc1 + [H] (hydrogen atom) | 4.216 |
| C-H | [CH2]Oc1ccc(C2CCOC2=O)cc1 + [H] (hydrogen atom) | 4.236 |
| C-C | COc1cc[c]cc1 + O=C1[CH]CCO1 | 4.247 |
| C-H | COc1ccc(C2[CH]COC2=O)cc1 + [H] (hydrogen atom) | 4.303 |
| C-O | C[O] (methoxy radical) + O=C1OCCC1c1cc[c]cc1 | 4.425 |
| C-H | COc1c[c]c(C2CCOC2=O)cc1 + [H] (hydrogen atom) | 4.859 |
| C-H | COc1[c]cc(C2CCOC2=O)cc1 + [H] (hydrogen atom) | 4.885 |